Effects of one substituent, calculated (isolated molecules, 298.15 K, machine-learned potential, ±2 kJ/mol)

Bond dissociation enthalpy:

| substituent | molecule | product | bond dissociation enthalpy (kJ/mol) |
| --- | --- | --- | --- |
| isopropyl | CCCCCCC(C)C | CCC[CH]CCC(C)C + [H] | 411.1 |
| cyclopropyl | CCCCCCC1CC1 | CCC[CH]CCC1CC1 + [H] | 412.7 |
| ethyl | CCCCCCCC | CCC[CH]CCCC + [H] | 412.7 |
| formyl | CCCCCCC=O | CCC[CH]CCC=O + [H] | 413.1 |
| hydroxymethyl | CCCCCCCO | CCC[CH]CCCO + [H] | 413.3 |
| carbamoyl | CCCCCCC(N)=O | CCC[CH]CCC(N)=O + [H] | 413.3 |
| benzyl | CCCCCCCc1ccccc1 | CCC[CH]CCCc1ccccc1 + [H] | 413.5 |
| methylthio | CCCCCCSC | CCC[CH]CCSC + [H] | 413.5 |
| methyl | CCCCCCC | CCC[CH]CCC + [H] | 413.6 |
| aminomethyl | CCCCCCCN | CCC[CH]CCCN + [H] | 413.9 |
| acetyl | CCCCCCC(C)=O | CCC[CH]CCC(C)=O + [H] | 414.1 |
| mercapto | CCCCCCS | CCC[CH]CCS + [H] | 414.3 |
| dimethylamino | CCCCCCN(C)C | CCC[CH]CCN(C)C + [H] | 414.5 |
| ethynyl | C#CCCCCCC | C#CCC[CH]CCC + [H] | 414.8 |
| chloro | CCCCCCCl | CCC[CH]CCCl + [H] | 414.8 |
| fluoro | CCCCCCF | CCC[CH]CCF + [H] | 414.8 |
| methylsulfonyl | CCCCCCS(C)(=O)=O | CCC[CH]CCS(C)(=O)=O + [H] | 415.4 |
| cyano | CCCCCCC#N | CCC[CH]CCC#N + [H] | 415.4 |
| nitro | CCCCCC[N+](=O)[O-] | CCC[CH]CC[N+](=O)[O-] + [H] | 415.6 |
| acetoxy | CCCCCCOC(C)=O | CCC[CH]CCOC(C)=O + [H] | 415.8 |

Deprotonation enthalpy:

| substituent | molecule | product | deprotonation enthalpy (kJ/mol) |
| --- | --- | --- | --- |
| 4-pyridyl | O=C(O)CC#Cc1ccncc1 | O=C(O)[CH-]C#Cc1ccncc1 | 1409.8 |
| fluoromethyl | O=C(O)CC#CCF | O=C(O)[CH-]C#CCF | 1431.2 |
| chloromethyl | O=C(O)CC#CCCl | O=C(O)[CH-]C#CCCl | 1432.1 |
| propynyl | CC#CC#CCC(=O)O | CC#CC#C[CH-]C(=O)O | 1439.0 |
| 2-hydroxyethyl | O=C(O)CC#CCCO | O=C(O)[CH-]C#CCCO | 1451.2 |
| 4-aminophenyl | Nc1ccc(C#CCC(=O)O)cc1 | Nc1ccc(C#C[CH-]C(=O)O)cc1 | 1452.8 |
| H | carboxymethylacetylene (C#CCC(=O)O) | C#C[CH-]C(=O)O | 1465.8 |
| tert-butyl | CC(C)(C)C#CCC(=O)O | CC(C)(C)C#C[CH-]C(=O)O | 1470.2 |
| cyclobutyl | O=C(O)CC#CC1CCC1 | O=C(O)[CH-]C#CC1CCC1 | 1472.7 |

Proton affinity:

| substituent | molecule | product | proton affinity (kJ/mol) |
| --- | --- | --- | --- |
| nitro | CC(=O)C(NC(=O)c1ccccc1)[N+](=O)[O-] | CC(=O)C(NC(=[OH+])c1ccccc1)[N+](=O)[O-] | 871.0 |
| cyano | CC(=O)C(C#N)NC(=O)c1ccccc1 | CC(=O)C(C#N)NC(=[OH+])c1ccccc1 | 880.5 |
| methylsulfonyl | CC(=O)C(NC(=O)c1ccccc1)S(C)(=O)=O | CC(=O)C(NC(=[OH+])c1ccccc1)S(C)(=O)=O | 881.9 |
| trifluoromethyl | CC(=O)C(NC(=O)c1ccccc1)C(F)(F)F | CC(=O)C(NC(=[OH+])c1ccccc1)C(F)(F)F | 887.7 |
| bromo | CC(=O)C(Br)NC(=O)c1ccccc1 | CC(=O)C(Br)NC(=[OH+])c1ccccc1 | 888.1 |
| hydroxy | CC(=O)C(O)NC(=O)c1ccccc1 | CC(=O)C(O)NC(=[OH+])c1ccccc1 | 889.6 |
| chloro | CC(=O)C(Cl)NC(=O)c1ccccc1 | CC(=O)C(Cl)NC(=[OH+])c1ccccc1 | 891.3 |
| carboxy | CC(=O)C(NC(=O)c1ccccc1)C(=O)O | CC(=O)C(NC(=[OH+])c1ccccc1)C(=O)O | 895.4 |
| formyl | CC(=O)C(C=O)NC(=O)c1ccccc1 | CC(=O)C(C=O)NC(=[OH+])c1ccccc1 | 898.5 |
| methoxy | COC(NC(=O)c1ccccc1)C(C)=O | COC(NC(=[OH+])c1ccccc1)C(C)=O | 901.4 |
| hydroxymethyl | CC(=O)C(CO)NC(=O)c1ccccc1 | CC(=O)C(CO)NC(=[OH+])c1ccccc1 | 913.4 |
| ethynyl | C#CC(NC(=O)c1ccccc1)C(C)=O | C#CC(NC(=[OH+])c1ccccc1)C(C)=O | 915.8 |
| methyl | CC(=O)C(C)NC(=O)c1ccccc1 | CC(=O)C(C)NC(=[OH+])c1ccccc1 | 918.6 |
| ethyl | CCC(NC(=O)c1ccccc1)C(C)=O | CCC(NC(=[OH+])c1ccccc1)C(C)=O | 920.9 |
| isopropyl | CC(=O)C(NC(=O)c1ccccc1)C(C)C | CC(=O)C(NC(=[OH+])c1ccccc1)C(C)C | 921.7 |
| tert-butyl | CC(=O)C(NC(=O)c1ccccc1)C(C)(C)C | CC(=O)C(NC(=[OH+])c1ccccc1)C(C)(C)C | 922.4 |
| amino | CC(=O)C(N)NC(=O)c1ccccc1 | CC(=O)C(N)NC(=[OH+])c1ccccc1 | 927.1 |
| vinyl | C=CC(NC(=O)c1ccccc1)C(C)=O | C=CC(NC(=[OH+])c1ccccc1)C(C)=O | 927.3 |
| dimethylamino | CC(=O)C(NC(=O)c1ccccc1)N(C)C | CC(=O)C(NC(=[OH+])c1ccccc1)N(C)C | 943.7 |
| acetamido | CC(=O)NC(NC(=O)c1ccccc1)C(C)=O | CC(=O)NC(NC(=[OH+])c1ccccc1)C(C)=O | 943.8 |